Calculated positions (pm), displacements from the relaxed shape (pm), forces (nN, ±0.014) and work on the way back, half of force times distance (zJ), a distorted molecule. Atoms in the order of the SMILES, hydrogens last

**C[S@@](=O)[C@@H]1N[C@@H]1CN**

atom x y z dx dy dz Fx Fy Fz work
C1 129.8 195.7 166.1 0.0 0.0 0.0 -0.005 -0.015 0.001 0
S2 74.0 124.8 10.8 0.0 0.0 0.0 -0.001 0.032 0.016 0
O3 188.3 45.8 -42.3 0.0 0.0 0.0 -0.002 -0.002 -0.017 0
C4 -37.6 5.2 86.9 0.0 0.0 0.0 0.023 -0.023 -0.050 0
N5 16.5 -128.1 110.7 0.0 0.0 0.0 0.025 -0.008 0.164 0
C6 -88.2 -109.4 8.6 0.0 0.0 0.0 0.500 -0.359 0.437 0
C7 -59.3 -127.1 -138.1 0.0 0.0 0.0 0.818 -0.039 1.672 0
N8 -157.7 -47.5 -205.0 -0.8 2.2 9.8 -1.123 -2.528 -7.287 38
H9 208.0 267.0 141.6 0.0 0.0 0.0 0.003 -0.005 0.001 0
H10 168.9 115.6 228.6 0.0 0.0 0.0 -0.007 0.017 -0.007 0
H11 46.5 246.6 214.4 0.0 0.0 0.0 0.011 -0.005 0.003 0
H12 -97.6 48.7 165.9 0.0 0.0 0.0 -0.008 0.003 -0.016 0
H13 107.1 -131.3 63.2 0.0 0.0 0.0 -0.037 -0.009 0.006 0
H14 -184.8 -147.5 39.1 0.0 0.0 0.0 0.002 -0.002 -0.037 0
H15 44.7 -101.3 -159.0 0.0 0.0 0.0 0.023 0.023 -0.069 0
H16 -73.1 -232.3 -162.8 0.0 0.0 0.0 -0.166 0.094 -0.129 0
H17 -149.2 -71.6 -313.2 0.0 0.0 0.0 -0.819 0.976 4.596 0
H18 -137.1 49.2 -205.9 0.0 0.0 0.0 0.763 1.848 0.711 0

Sum of the work: 38 zJ. Energy above the relaxed shape: 42 zJ